Proton affinities (calculated, isolated molecules, 298.15 K, machine-learned potential, ±2 kJ/mol):

**CCN=CCC#N**

ion formed	atom	proton affinity (kJ/mol)
CC[NH+]=CCC#N	N	903
CCN=CCC#[NH+]	N	808

**COC(=O)CC(F)CO**

ion formed	atom	proton affinity (kJ/mol)
COC(=[OH+])CC(F)CO	O	831
C[OH+]C(=O)CC(F)CO	O	806

**COC(=O)C1CCN(S)C1**

ion formed	atom	proton affinity (kJ/mol)
COC(=O)C1CC[NH+](S)C1	N	930
COC(=O)C1CCN([SH2+])C1	S	841

**CC(=O)NCNC(=O)CC(C)(C)C**

ion formed	atom	proton affinity (kJ/mol)
CC(=O)NCNC(=[OH+])CC(C)(C)C	O	944
CC(=[OH+])NCNC(=O)CC(C)(C)C	O	943

**CC(=O)C1=CCCC1Br**

ion formed	atom	proton affinity (kJ/mol)
CC(=[OH+])C1=CCCC1Br	O	860

**C=Cc1cccc(P(C)(C)=O)c1**

ion formed	atom	proton affinity (kJ/mol)
C=Cc1cccc(P(C)(C)=[OH+])c1	O	936

**CC[Si](C)(CCCCC1CCCCN1)c1ccnnc1**

ion formed	atom	proton affinity (kJ/mol)
CC[Si](C)(CCCCC1CCCC[NH2+]1)c1ccnnc1	N	1019
CC[Si](C)(CCCCC1CCCCN1)c1ccn[nH+]c1	N	991
CC[Si](C)(CCCCC1CCCCN1)c1cc[nH+]nc1	N	965

**C=CC=NCC(=O)O**

ion formed	atom	proton affinity (kJ/mol)
C=CC=[NH+]CC(=O)O	N	932

**COC(=O)CNC(=O)NCC1CC1**

ion formed	atom	proton affinity (kJ/mol)
COC(=O)CNC(=[OH+])NCC1CC1	O	942

**O=C1CC([N+](=O)[O-])CCN1C(F)(F)F**

ion formed	atom	proton affinity (kJ/mol)
O=[N+]([O-])C1CCN(C(F)(F)F)C(=[OH+])C1	O	836